Relaxed molecules, calculated positions (Å). Atoms in the order of the SMILES, hydrogens last

{"atoms": ["C", "S", "O", "O", "C", "C", "O", "C", "N", "C", "C", "C", "C", "Cl", "C", "C", "H", "H", "H", "H", "H", "H", "H", "H", "H", "H"],
 "positions": [[-1.523, 0.264, -3.354], [-2.28, 0.574, -1.794], [-2.304, 2.002, -1.586], [-3.496, -0.175, -1.732], [-1.18, -0.121, -0.564], [-0.049, 0.804, -0.063], [-0.565, 1.964, 0.523], [0.847, 1.15, -1.198], [1.518, 1.384, -2.11], [0.743, 0.037, 0.986], [0.439, 0.212, 2.332], [1.105, -0.532, 3.299], [2.071, -1.449, 2.909], [2.902, -2.374, 4.109], [2.386, -1.631, 1.568], [1.718, -0.882, 0.61], [-1.46, -0.81, -3.504], [-0.548, 0.739, -3.396], [-2.198, 0.707, -4.084], [-1.835, -0.334, 0.282], [-0.79, -1.06, -0.952], [-1.202, 2.345, -0.101], [-0.306, 0.937, 2.623], [0.882, -0.4, 4.347], [3.149, -2.341, 1.285], [1.978, -1.007, -0.434]]}

SMILES: CS(=O)(=O)C[C@](O)(C#N)c1ccc(Cl)cc1


{"atoms": ["Br", "C", "C", "C", "C", "C", "C", "C", "N", "C", "C", "C", "C", "H", "H", "H", "H", "H", "H", "H", "H"],
 "positions": [[-3.813, 2.131, -2.758], [-2.418, 1.356, -1.751], [-1.667, 0.327, -2.305], [-0.645, -0.241, -1.557], [-0.364, 0.205, -0.263], [0.724, -0.407, 0.525], [0.609, -0.598, 1.902], [1.663, -1.178, 2.598], [2.804, -1.574, 2.029], [2.909, -1.387, 0.712], [1.914, -0.817, -0.073], [-1.135, 1.243, 0.267], [-2.159, 1.824, -0.47], [-1.887, -0.03, -3.3], [-0.075, -1.059, -1.977], [-0.296, -0.324, 2.426], [1.584, -1.336, 3.665], [3.84, -1.706, 0.26], [2.078, -0.677, -1.132], [-0.919, 1.618, 1.258], [-2.745, 2.63, -0.057]]}

SMILES: Brc1ccc(-c2ccncc2)cc1


{"atoms": ["C", "C", "C", "C", "O", "C", "O", "C", "C", "O", "H", "H", "H", "H", "H", "H", "H", "H"],
 "positions": [[2.555, 2.458, 0.486], [1.789, 1.643, -0.234], [1.261, 0.344, 0.277], [-0.227, 0.211, 0.11], [-0.939, 1.013, -0.45], [-0.872, -1.038, 0.721], [-0.332, -1.635, 1.622], [-2.206, -1.431, 0.141], [-2.039, -1.867, -1.293], [-0.965, -1.928, -1.84], [2.836, 2.215, 1.503], [2.92, 3.39, 0.08], [1.511, 1.914, -1.244], [1.696, -0.507, -0.261], [1.507, 0.185, 1.327], [-2.895, -0.583, 0.159], [-2.638, -2.245, 0.722], [-2.963, -2.139, -1.826]]}

SMILES: C=CCC(=O)C(=O)CC=O